Bond dissociation enthalpies, computed (isolated molecules, 298.15 K, some bonds left out, ±0.5 kcal/mol)

CSC(C)(C)CC=O

| bond | radicals formed | bond dissociation enthalpy (kcal/mol) |
| --- | --- | --- |
| C-S | C[S] + C[C](C)CC=O | 69.6 |
| C-S | [CH3] + CC(C)([S])CC=O | 74.4 |
| C-C | CS[C](C)C + [CH2]C=O | 74.9 |
| C-C | CS[C](C)CC=O + [CH3] | 81.4 |
| C-C | [CH2]C(C)(C)SC + [CH]=O | 81.8 |
| C-H | CSC(C)(C)C[C]=O + [H] | 89.1 |
| C-H | CSC(C)(C)[CH]C=O + [H] | 92.3 |
| C-H | [CH2]SC(C)(C)CC=O + [H] | 93.9 |
| C-H | [CH2]C(C)(CC=O)SC + [H] | 100.6 |

O=C(O)CC(=O)OBr

| bond | radicals formed | bond dissociation enthalpy (kcal/mol) |
| --- | --- | --- |
| Br-O | [O]C(=O)CC(=O)O + [Br] | 43.7 |
| C-C | O=[C]O + [CH2]C(=O)OBr | 85.7 |
| C-O | O=[C]CC(=O)O + [O]Br | 88.0 |
| C-H | O=C(O)[CH]C(=O)OBr + [H] | 93.8 |
| C-O | O=[C]CC(=O)OBr + [OH] | 109.1 |
| O-H | [O]C(=O)CC(=O)OBr + [H] | 111.2 |

CC(=O)ONC(=S)NC(C)(C)C

| bond | radicals formed | bond dissociation enthalpy (kcal/mol) |
| --- | --- | --- |
| N-O | CC([O])=O + CC(C)(C)NC([NH])=S | 46.5 |
| C-O | C[C]=O + CC(C)(C)NC(=S)N[O] | 62.7 |
| C-N | CC(=O)O[NH] + CC(C)(C)N[C]=S | 73.6 |
| C-N | CC(=O)ONC([NH])=S + C[C](C)C | 81.2 |
| C-C | C[C](C)NC(=S)NOC(C)=O + [CH3] | 84.9 |
| N-H | CC(=O)O[N]C(=S)NC(C)(C)C + [H] | 89.5 |
| C-N | CC(=O)ON[C]=S + CC(C)(C)[NH] | 91.6 |
| C-C | [CH3] + CC(C)(C)NC(=S)NO[C]=O | 94.6 |
| C-H | [CH2]C(=O)ONC(=S)NC(C)(C)C + [H] | 98.6 |
| N-H | CC(=O)ONC(=S)[N]C(C)(C)C + [H] | 99.5 |
| C-H | [CH2]C(C)(C)NC(=S)NOC(C)=O + [H] | 103.4 |